**Geometry and vibrations, calculated (isolated molecules, Å, at the energy minimum)**

O=C[C@H]1CC[C@H](C(F)(F)F)N1, C6H8F3NO:

Vibrational wavenumbers, cm⁻¹: 38, 77, 94, 157, 173, 252, 281, 358, 359, 416, 525, 570, 593, 622, 677, 763, 795, 825, 864, 911, 938, 958, 993, 1023, 1067, 1103, 1151, 1176, 1205, 1217, 1235, 1263, 1319, 1323, 1336, 1362, 1363, 1404, 1425, 1488, 1497, 1511, 1778, 2926, 3036, 3071, 3076, 3082, 3126, 3139, 3564
Zero-point energy: 90.8 kcal/mol
Entropy at 298.15 K (vibrations below 60 cm^-1 counted as 60): 414.1 J/(mol K)
Rotational constants (GHz): 2.286, 0.702, 0.659

19
O=C[C@H]1CC[C@H](C(F)(F)F)N1 C6H8F3NO
O 2.0799 -0.5317 1.9506
C 0.9599 -0.9786 1.9940
C 0.0824 -1.1720 0.7762
C -1.1239 -0.2321 0.8475
C -0.5532 1.0652 0.2756
C 0.4363 0.5804 -0.7914
C -0.1590 0.6538 -2.1840
F -1.3247 0.0038 -2.2751
F -0.3919 1.9305 -2.5287
F 0.6616 0.1398 -3.1003
N 0.7418 -0.8123 -0.4662
H 0.5039 -1.2729 2.9573
H -0.2346 -2.2188 0.7698
H -1.9193 -0.6182 0.2143
H -1.5102 -0.1196 1.8595
H -0.0053 1.6084 1.0439
H -1.3154 1.7274 -0.1270
H 1.3325 1.2010 -0.8205
H 1.7392 -0.9542 -0.3955

C=C[C@H](O/C=C/c1ccccc1)c1cccs1, C15H14OS:

Vibrational wavenumbers, cm⁻¹: 21, 29, 41, 66, 87, 112, 116, 151, 178, 226, 251, 299, 320, 406, 410, 445, 451, 504, 518, 555, 590, 619, 628, 661, 673, 704, 712, 745, 759, 780, 828, 842, 853, 875, 883, 914, 924, 957, 958, 982, 985, 1001, 1001, 1017, 1020, 1051, 1058, 1078, 1099, 1102, 1171, 1183, 1202, 1226, 1253, 1261, 1308, 1316, 1334, 1342, 1345, 1362, 1370, 1405, 1450, 1480, 1482, 1533, 1578, 1624, 1651, 1692, 1696, 2998, 3151, 3171, 3172, 3178, 3188, 3194, 3196, 3201, 3205, 3208, 3224, 3246, 3254
Zero-point energy: 154.9 kcal/mol
Entropy at 298.15 K (vibrations below 60 cm^-1 counted as 60): 528.3 J/(mol K)
Rotational constants (GHz): 0.814, 0.219, 0.200

31
C=C[C@H](O/C=C/c1ccccc1)c1cccs1 C15H14OS
C -3.6264 2.2091 -1.9547
C -3.2130 1.7582 -0.7743
C -1.9519 0.9733 -0.5415
O -1.3202 1.5990 0.5768
C -0.3492 0.9029 1.2221
C 0.1234 -0.3157 0.9340
C 1.1743 -0.9759 1.7181
C 1.2848 -2.3687 1.6666
C 2.2545 -3.0402 2.4017
C 3.1389 -2.3295 3.2041
C 3.0507 -0.9413 3.2527
C 2.0862 -0.2712 2.5128
C -1.0390 0.9027 -1.7263
C -0.9626 -0.0896 -2.6633
C -0.0190 0.1931 -3.6890
C 0.6010 1.3948 -3.4994
S 0.0404 2.1872 -2.0894
H -4.5586 2.7474 -2.0418
H -3.0496 2.0512 -2.8556
H -3.8011 1.9273 0.1196
H -2.2247 -0.0506 -0.2583
H 0.0177 1.4790 2.0595
H -0.2707 -0.8753 0.0973
H 0.5963 -2.9291 1.0472
H 2.3173 -4.1181 2.3475
H 3.8953 -2.8477 3.7759
H 3.7455 -0.3767 3.8588
H 2.0574 0.8096 2.5356
H -1.5601 -0.9888 -2.6164
H 0.1959 -0.4659 -4.5155
H 1.3667 1.8495 -4.1046

C=C(Oc1nonc1S)[Si](C)(C)C, C7H12N2O2SSi:

Vibrational wavenumbers, cm⁻¹: 27, 35, 50, 92, 129, 145, 149, 162, 167, 174, 178, 205, 214, 230, 237, 320, 339, 410, 443, 486, 500, 583, 597, 653, 687, 704, 710, 721, 734, 772, 780, 819, 868, 870, 875, 883, 910, 916, 961, 984, 1037, 1182, 1214, 1289, 1291, 1297, 1406, 1445, 1455, 1460, 1463, 1467, 1472, 1480, 1525, 1622, 1660, 2707, 3029, 3030, 3031, 3108, 3108, 3111, 3118, 3124, 3139, 3154, 3251
Zero-point energy: 114.9 kcal/mol
Entropy at 298.15 K (vibrations below 60 cm^-1 counted as 60): 533.6 J/(mol K)
Rotational constants (GHz): 1.062, 0.393, 0.356

25
C=C(Oc1nonc1S)[Si](C)(C)C C7H12N2O2SSi
C -1.4137 1.5164 1.4978
C -0.6870 0.8813 0.5812
O -0.7171 1.4674 -0.7119
C -0.9432 0.6528 -1.7361
N -1.3944 -0.5625 -1.6755
O -1.4447 -0.9892 -2.9857
N -1.0276 0.0014 -3.8496
C -0.7163 1.0156 -3.0991
S -0.1205 2.5275 -3.7175
Si 0.4960 -0.5630 0.9461
C 1.3390 -0.1222 2.5529
C 1.7578 -0.6645 -0.4234
C -0.4452 -2.1529 1.1573
H -1.3803 1.1936 2.5277
H -2.0391 2.3607 1.2421
H 0.0014 3.0655 -2.4980
H 0.6201 -0.0151 3.3659
H 2.0412 -0.9079 2.8370
H 1.8925 0.8131 2.4684
H 2.1748 0.3167 -0.6551
H 1.3396 -1.0846 -1.3375
H 2.5826 -1.3068 -0.1101
H 0.2353 -2.9635 1.4241
H -0.9697 -2.4214 0.2424
H -1.1814 -2.0585 1.9568

C#CN1CC[C@H]2C[C@H](CCOCN)[C@@H](N)[C@]21CCO, C14H25N3O2:

Vibrational wavenumbers, cm⁻¹: 21, 26, 42, 53, 58, 103, 130, 144, 147, 169, 192, 204, 222, 250, 274, 282, 287, 322, 346, 357, 377, 394, 400, 420, 448, 464, 498, 506, 546, 564, 570, 582, 594, 662, 693, 732, 760, 791, 823, 834, 856, 874, 910, 925, 929, 937, 948, 958, 995, 1010, 1025, 1031, 1058, 1075, 1091, 1106, 1124, 1124, 1131, 1142, 1146, 1154, 1175, 1184, 1196, 1203, 1215, 1226, 1246, 1261, 1271, 1287, 1295, 1298, 1312, 1320, 1331, 1343, 1355, 1357, 1374, 1387, 1390, 1392, 1410, 1410, 1419, 1430, 1437, 1463, 1479, 1494, 1501, 1505, 1517, 1518, 1524, 1532, 1655, 1670, 2171, 2980, 2997, 3000, 3014, 3014, 3014, 3026, 3029, 3033, 3045, 3058, 3066, 3071, 3080, 3084, 3091, 3096, 3116, 3128, 3465, 3488, 3528, 3537, 3581, 3621
Zero-point energy: 245.2 kcal/mol
Entropy at 298.15 K (vibrations below 60 cm^-1 counted as 60): 598.0 J/(mol K)
Rotational constants (GHz): 0.559, 0.237, 0.222

44
C#CN1CC[C@H]2C[C@H](CCOCN)[C@@H](N)[C@]21CCO C14H25N3O2
C -2.9071 1.3410 -0.4335
C -2.2461 0.7889 0.4187
N -1.5552 0.1168 1.3409
C -1.9044 -1.2881 1.5669
C -0.9246 -1.6924 2.6517
C 0.3420 -0.9339 2.2651
C 1.1172 -1.5708 1.0900
C 0.8903 -0.6616 -0.1184
C 1.9696 -0.7755 -1.1916
C 1.4597 -0.5144 -2.5957
O 0.5617 -1.5535 -2.9274
C -0.2027 -1.2908 -4.0947
N 0.5078 -1.2952 -5.3394
C 0.7726 0.7115 0.5505
N 0.4093 1.8515 -0.2849
C -0.1626 0.4411 1.7481
C -0.1522 1.4871 2.8656
C -0.7645 2.8508 2.5708
O 0.0696 3.6865 1.7989
H -3.5288 1.8941 -1.0912
H -1.7616 -1.8798 0.6556
H -2.9479 -1.3666 1.8665
H -0.7682 -2.7685 2.6965
H -1.2886 -1.3555 3.6226
H 0.9928 -0.7917 3.1265
H 0.8034 -2.5973 0.8956
H 2.1844 -1.5989 1.3210
H -0.0727 -0.9024 -0.5780
H 2.3871 -1.7847 -1.1853
H 2.7963 -0.0923 -0.9716
H 0.9390 0.4499 -2.6560
H 2.2974 -0.4876 -3.3006
H -0.6986 -0.3220 -3.9876
H -0.9530 -2.0763 -4.1140
H 1.0138 -2.1597 -5.4686
H 1.1578 -0.5270 -5.4139
H 1.7489 0.9504 0.9905
H 1.1456 2.0362 -0.9534
H -0.4429 1.6646 -0.7998
H -0.6961 1.0477 3.7077
H 0.8813 1.6412 3.1887
H -0.9201 3.3671 3.5177
H -1.7467 2.7267 2.1029
H 0.1969 3.2334 0.9465

C#CN1CC[C@H]2C[C@H](CCOCN)[C@@H](N)[C@@]21CCO, C14H25N3O2:

Vibrational wavenumbers, cm⁻¹: 21, 28, 43, 47, 63, 96, 109, 137, 161, 176, 199, 216, 237, 246, 264, 287, 306, 342, 352, 374, 384, 415, 437, 438, 462, 475, 500, 504, 522, 539, 580, 600, 616, 647, 660, 713, 788, 794, 822, 831, 853, 864, 913, 926, 935, 951, 954, 957, 970, 978, 1023, 1043, 1046, 1063, 1077, 1088, 1106, 1109, 1128, 1132, 1143, 1166, 1172, 1176, 1202, 1214, 1226, 1246, 1250, 1274, 1279, 1285, 1300, 1305, 1312, 1321, 1335, 1345, 1358, 1375, 1376, 1384, 1396, 1398, 1402, 1411, 1425, 1428, 1441, 1476, 1476, 1505, 1508, 1511, 1512, 1516, 1519, 1524, 1673, 1678, 2174, 2983, 2998, 3000, 3009, 3018, 3038, 3046, 3053, 3056, 3061, 3064, 3074, 3087, 3087, 3098, 3106, 3107, 3126, 3129, 3463, 3471, 3523, 3529, 3538, 3621
Zero-point energy: 245.7 kcal/mol
Entropy at 298.15 K (vibrations below 60 cm^-1 counted as 60): 595.5 J/(mol K)
Rotational constants (GHz): 0.537, 0.243, 0.233

44
C#CN1CC[C@H]2C[C@H](CCOCN)[C@@H](N)[C@@]21CCO C14H25N3O2
C 0.2469 3.4273 -1.3827
C -0.6458 2.6161 -1.2854
N -1.6308 1.7091 -1.2086
C -2.9125 2.1556 -0.5761
C -3.2295 1.1508 0.5682
C -1.8686 0.5164 0.7769
C -1.4888 -0.8042 1.4257
C -0.1007 -1.1168 0.7606
C 0.9874 -1.2533 1.8232
C 2.3467 -1.7319 1.3370
O 3.0537 -0.7625 0.5760
C 3.7537 0.2001 1.3618
N 4.9879 -0.2427 1.9336
C 0.1240 0.0112 -0.2917
N 0.9655 -0.3880 -1.4156
C -1.3174 0.3810 -0.6393
C -2.0866 -0.6594 -1.4724
C -1.6071 -0.8896 -2.9061
O -0.6562 -1.9254 -3.0188
H 1.0167 4.1433 -1.5198
H -2.7711 3.1636 -0.1905
H -3.7018 2.1824 -1.3250
H -3.6033 1.6699 1.4485
H -3.9798 0.4243 0.2616
H -1.2465 1.2902 1.2433
H -2.2114 -1.5909 1.2113
H -1.3988 -0.7275 2.5092
H -0.1633 -2.0601 0.2113
H 1.0956 -0.3044 2.3575
H 0.6402 -1.9806 2.5632
H 2.9555 -2.0504 2.1891
H 2.2259 -2.5975 0.6850
H 3.1107 0.5619 2.1657
H 3.9552 1.0192 0.6768
H 4.8544 -0.9487 2.6420
H 5.6044 -0.6131 1.2243
H 0.5531 0.8792 0.2233
H 1.9020 -0.5544 -1.0613
H 1.0450 0.4042 -2.0455
H -3.1217 -0.3164 -1.5215
H -2.1012 -1.6294 -0.9744
H -2.4585 -1.1950 -3.5126
H -1.2328 0.0514 -3.3257
H 0.1096 -1.6149 -2.5020

C#CN1CC[C@H]2C[C@@H](CCOCN)[C@H](N)[C@@]21CCO, C14H25N3O2:

Vibrational wavenumbers, cm⁻¹: 26, 44, 54, 58, 75, 88, 99, 130, 147, 160, 182, 199, 215, 220, 260, 270, 272, 315, 315, 335, 355, 388, 408, 420, 434, 472, 489, 497, 531, 545, 559, 578, 597, 609, 640, 665, 734, 787, 819, 847, 854, 861, 902, 914, 932, 946, 960, 969, 975, 999, 1010, 1035, 1048, 1067, 1086, 1100, 1105, 1117, 1126, 1141, 1146, 1154, 1168, 1188, 1192, 1212, 1236, 1245, 1252, 1264, 1274, 1286, 1296, 1301, 1316, 1316, 1326, 1340, 1359, 1366, 1379, 1381, 1392, 1404, 1412, 1415, 1417, 1432, 1434, 1446, 1472, 1482, 1506, 1507, 1511, 1514, 1520, 1530, 1655, 1671, 2167, 2971, 3015, 3019, 3025, 3028, 3028, 3031, 3035, 3042, 3043, 3051, 3072, 3073, 3083, 3088, 3094, 3102, 3122, 3123, 3463, 3482, 3530, 3567, 3623, 3740
Zero-point energy: 244.9 kcal/mol
Entropy at 298.15 K (vibrations below 60 cm^-1 counted as 60): 607.4 J/(mol K)
Rotational constants (GHz): 0.596, 0.231, 0.207

44
C#CN1CC[C@H]2C[C@@H](CCOCN)[C@H](N)[C@@]21CCO C14H25N3O2
C 2.5399 3.2108 0.8402
C 1.6312 2.8493 0.1195
N 0.6674 2.4350 -0.6859
C 0.2797 3.2003 -1.8914
C -0.7475 2.2945 -2.6223
C -1.0954 1.2944 -1.5330
C -1.6853 -0.0969 -1.6281
C -1.3872 -0.6312 -0.1943
C -1.1672 -2.1391 -0.1382
C -1.4308 -2.7366 1.2284
O -0.6253 -2.0877 2.1940
C -0.8195 -2.5912 3.5101
N -0.2590 -3.8795 3.7872
C -0.2055 0.2303 0.3866
N -0.7100 1.0893 1.4519
C 0.2359 1.0476 -0.8341
C 1.2244 0.2151 -1.6681
C 2.6592 0.1643 -1.1465
O 3.4470 1.2653 -1.5624
H 3.2160 3.5819 1.5686
H 1.1548 3.4058 -2.5102
H -0.1586 4.1488 -1.5833
H -1.6039 2.8704 -2.9660
H -0.2925 1.8174 -3.4889
H -1.6864 1.8317 -0.7845
H -2.7539 -0.1088 -1.8387
H -1.1901 -0.7028 -2.3896
H -2.2530 -0.3905 0.4286
H -1.8442 -2.6320 -0.8414
H -0.1505 -2.3869 -0.4528
H -1.2191 -3.8111 1.2098
H -2.4885 -2.6060 1.4940
H -1.8906 -2.6277 3.7269
H -0.3477 -1.8578 4.1590
H 0.7276 -3.9009 3.5721
H -0.7168 -4.6184 3.2754
H 0.5967 -0.4298 0.7272
H 0.0261 1.7041 1.7799
H -0.9676 0.4964 2.2320
H 1.2701 0.5815 -2.6952
H 0.8522 -0.8101 -1.7148
H 3.1424 -0.7216 -1.5580
H 2.6733 0.0667 -0.0569
H 3.3520 1.9657 -0.9071